Calculated tautomeric equilibria (isolated molecules, 298.15 K, ±0.016 eV):

tautomer A	tautomer B	ΔH (A to B) (eV)	ΔG (A to B) (eV)
C#Cc1cc(N)n[nH]1	C#Cc1cc(N)[nH]n1	0.136	0.123
C#Cc1cc(N)n[nH]1	C#Cc1cc(=N)[nH][nH]1	0.974	0.989
C#Cc1cc(N)n[nH]1	C#CC1=NNC(=N)C1	0.661	0.638
C#Cc1cc(N)n[nH]1	C#CC1=NN=C(N)C1	0.664	0.662
C#Cc1cc(O)n[nH]1	C#Cc1cc(=O)[nH][nH]1	0.341	0.347
C#Cc1cc(O)n[nH]1	C#Cc1cc(O)[nH]n1	0.191	0.182
C#Cc1cc(O)n[nH]1	C#CC1=NNC(=O)C1	0.083	0.067
C#Cc1cc(O)n[nH]1	C#CC1=NN=C(O)C1	0.691	0.690
C#Cc1cc(S)n[nH]1	C#Cc1cc(=S)[nH][nH]1	0.559	0.588
C#Cc1cc(S)n[nH]1	C#CC1=NN=C(S)C1	0.781	0.789
C#Cc1cc(S)n[nH]1	C#CC1=NNC(=S)C1	0.373	0.391
C#Cc1cc(S)n[nH]1	C#Cc1cc(S)[nH]n1	0.029	0.036
C=Cc1cc(O)[nH]n1	CC=C1C=C(O)N=N1	0.633	0.633
C=Cc1cc(O)[nH]n1	C=CC1=NNC(=O)C1	-0.198	-0.195
C=Cc1cc(O)[nH]n1	C=Cc1cc(O)n[nH]1	-0.130	-0.130
C=Cc1cc(O)[nH]n1	C=CC1=NN=C(O)C1	0.427	0.443
CCc1cc(F)[nH]n1	CCc1cc(F)n[nH]1	-0.136	-0.135